# Conformers of CN[C@@H](C(F)(F)F)[C@@](C)(C[C@H](O)C(F)(F)F)n1nccn1, computed (isolated molecules, atoms numbered as in the SMILES, hydrogens last, ±0.004 eV)

conformer: shape, ΔE (eV)
- 1: C1-N2-C3-C4 88°; N2-C3-C4-F5 -167°; N2-C3-C8-C9 -177°; C3-C8-C10-C11 -162°; C8-C10-C11-O12 -58°; hydrogen bond O12-H···N18 1.92 Å, 0.000
- 2: C1-N2-C3-C4 88°; N2-C3-C4-F5 -73°; N2-C3-C8-C9 -69°; C3-C8-C10-C11 68°; C8-C10-C11-O12 -71°, 0.005
- 3: C1-N2-C3-C4 88°; N2-C3-C4-F5 -56°; N2-C3-C8-C9 -54°; C3-C8-C10-C11 -173°; C8-C10-C11-O12 -58°, 0.024
- 4: C1-N2-C3-C4 88°; N2-C3-C4-F5 -162°; N2-C3-C8-C9 172°; C3-C8-C10-C11 52°; C8-C10-C11-O12 -81°; hydrogen bond N2-H···O12 2.04 Å, 0.050
- 5: C1-N2-C3-C4 93°; N2-C3-C4-F5 50°; N2-C3-C8-C9 -72°; C3-C8-C10-C11 -87°; C8-C10-C11-O12 -86°, 0.085